# Calculated bond strengths of CN(C)c1cnc(C#CNNCCOCN)o1 (gas phase, 298.15 K, ±0.03 eV)

bond: radicals formed | bond dissociation enthalpy (eV)
C-N: [CH3] (methyl radical) + C[N]c1cnc(C#CNNCCOCN)o1 | 2.701
C-N: C[N]C + NCOCCNNC#Cc1nc[c]o1 | 4.592
C-C: CN(C)c1cn[c]o1 + [C]#CNNCCOCN | 5.490
C-N: [C]#Cc1ncc(N(C)C)o1 + [NH]NCCOCN | 3.835
N-N: CN(C)c1cnc(C#C[NH])o1 + [NH]CCOCN | 1.826
C-N: CN(C)c1cnc(C#CN[NH])o1 + [CH2]COCN | 3.056
C-C: [CH2]NNC#Cc1ncc(N(C)C)o1 + [CH2]OCN | 3.643
C-O: [CH2]CNNC#Cc1ncc(N(C)C)o1 + NC[O] | 3.781
C-O: CN(C)c1cnc(C#CNNCC[O])o1 + [CH2]N | 3.700
C-N: [CH2]OCCNNC#Cc1ncc(N(C)C)o1 + [NH2] (amino radical) | 3.879
C-H: [CH2]N(C)c1cnc(C#CNNCCOCN)o1 + [H] (hydrogen atom) | 4.001
C-H: CN(C)c1[c]nc(C#CNNCCOCN)o1 + [H] (hydrogen atom) | 5.193
N-H: CN(C)c1cnc(C#C[N]NCCOCN)o1 + [H] (hydrogen atom) | 3.074
N-H: CN(C)c1cnc(C#CN[N]CCOCN)o1 + [H] (hydrogen atom) | 3.563
C-H: CN(C)c1cnc(C#CNN[CH]COCN)o1 + [H] (hydrogen atom) | 4.064
C-H: CN(C)c1cnc(C#CNNC[CH]OCN)o1 + [H] (hydrogen atom) | 4.251
C-H: CN(C)c1cnc(C#CNNCCO[CH]N)o1 + [H] (hydrogen atom) | 4.087
N-H: CN(C)c1cnc(C#CNNCCOC[NH])o1 + [H] (hydrogen atom) | 4.502